**Enthalpies of isomers, calculated (gas phase, 298.15 K)**

C9H17N (±0.2 kcal/mol)

| isomer | enthalpy above the lowest of these (kcal/mol) |
| --- | --- |
| C=C[C@H](N/C=C\C)C(C)C | 0.0 |
| C=C[C@H](N/C=C/C)C(C)C | 0.7 |

C12H17NO2S (±0.7 kcal/mol)

| isomer | enthalpy above the lowest of these (kcal/mol) |
| --- | --- |
| CSC[C@H](C)OC(=O)Cc1ccc(N)cc1 | 0.0 |
| CS(=O)(=O)N1CCC(c2ccccc2)CC1 | 12.7 |
| NS(=O)(=O)c1ccccc1CCC1CCC1 | 31.6 |
| Cc1ccc(CN(C)/C=C/S(C)(=O)=O)cc1 | 32.1 |
| c1cc(NC[C@]23COCC[C@H]2CCS3)co1 | 39.4 |

C15H18N2O3 (±0.3 kcal/mol)

| isomer | enthalpy above the lowest of these (kcal/mol) |
| --- | --- |
| O[C@H]1CCN[C@H]1NO[C@@H](O)c1ccc2ccccc2c1 | 0.0 |
| O[C@H]1CCN[C@@H]1NO[C@@H](O)c1ccc2ccccc2c1 | 0.0 |
| O[C@H](ON[C@@H]1NCC[C@H]1O)c1ccc2ccccc2c1 | 1.0 |
| O[C@H](ON[C@H]1NCC[C@H]1O)c1ccc2ccccc2c1 | 1.5 |

C10H8F4O (±0.2 kcal/mol)

| isomer | enthalpy above the lowest of these (kcal/mol) |
| --- | --- |
| F/C=C\OCc1ccc(C(F)(F)F)cc1 | 0.0 |
| F/C=C/OCc1ccc(C(F)(F)F)cc1 | 0.6 |

C6H14NPS (±0.4 kcal/mol)

| isomer | enthalpy above the lowest of these (kcal/mol) |
| --- | --- |
| CP(C)[C@H]1CCSCN1 | 0.0 |
| CN(C)C(=S)CP(C)C | 1.6 |
| CP(C)[C@H]1CNCSC1 | 3.1 |
| C/N=C(/CSC)P(C)C | 12.4 |

C12H20S (±0.2 kcal/mol)

| isomer | enthalpy above the lowest of these (kcal/mol) |
| --- | --- |
| C=CC[C@H](C=C)S/C=C/C(C)(C)C | 0.0 |
| C=CC[C@H](C=C)S/C=C\C(C)(C)C | 1.5 |

C15H14ClNO (±0.3 kcal/mol)

| isomer | enthalpy above the lowest of these (kcal/mol) |
| --- | --- |
| Nc1ccc(CO/C=C\c2ccc(Cl)cc2)cc1 | 0.0 |
| Nc1ccc(CO/C=C/c2ccc(Cl)cc2)cc1 | 0.3 |

C10H18O2 (±0.2 kcal/mol)

| isomer | enthalpy above the lowest of these (kcal/mol) |
| --- | --- |
| CC(=O)OC/C=C/CC(C)(C)C | 0.0 |
| CC(=O)OC/C=C\CC(C)(C)C | 1.3 |